# Effects of one substituent (computed, gas phase, 298.15 K, from a machine-learned potential, ±0.6 kcal/mol)

## Bond dissociation enthalpy

substituent      molecule                     product                              bond dissociation enthalpy (kcal/mol)
phenyl           NC(=O)c1ccc(-c2ccccc2)s1     NC(=O)c1c[c]c(-c2ccccc2)s1 + [H]     115.1
cyclopropyl      NC(=O)c1ccc(C2CC2)s1         NC(=O)c1c[c]c(C2CC2)s1 + [H]         115.3
dimethylamino    CN(C)c1ccc(C(N)=O)s1         CN(C)c1[c]cc(C(N)=O)s1 + [H]         115.6
trifluoromethyl  NC(=O)c1ccc(C(F)(F)F)s1      NC(=O)c1c[c]c(C(F)(F)F)s1 + [H]      117.0
nitro            NC(=O)c1ccc([N+](=O)[O-])s1  NC(=O)c1c[c]c([N+](=O)[O-])s1 + [H]  118.3

substituent      molecule                          product                                   bond dissociation enthalpy (kcal/mol)
hydroxymethyl    CC(=O)Nc1cccc(C(=O)NCCO)c1        CC(=O)Nc1[c]ccc(C(=O)NCCO)c1 + [H]        112.9
bromo            CC(=O)Nc1cccc(C(=O)NCBr)c1        CC(=O)Nc1[c]ccc(C(=O)NCBr)c1 + [H]        113.2
trifluoromethyl  CC(=O)Nc1cccc(C(=O)NCC(F)(F)F)c1  CC(=O)Nc1[c]ccc(C(=O)NCC(F)(F)F)c1 + [H]  113.2
chloro           CC(=O)Nc1cccc(C(=O)NCCl)c1        CC(=O)Nc1[c]ccc(C(=O)NCCl)c1 + [H]        113.3
acetyl           CC(=O)CNC(=O)c1cccc(NC(C)=O)c1    CC(=O)CNC(=O)c1cc[c]c(NC(C)=O)c1 + [H]    113.5

## Proton affinity

substituent    molecule               product                     proton affinity (kcal/mol)
nitro          N#CC(N)C[N+](=O)[O-]   N#CC([NH3+])C[N+](=O)[O-]   196.6
4-cyanophenyl  N#Cc1ccc(CC(N)C#N)cc1  N#Cc1ccc(CC([NH3+])C#N)cc1  200.4
H              CC(N)C#N               CC([NH3+])C#N               200.9
hydroxy        N#CC(N)CO              N#CC([NH3+])CO              204.3
hydroxymethyl  N#CC(N)CCO             N#CC([NH3+])CCO             213.0